# Calculated vibrations (gas phase, harmonic)

## CN(/C=C\CCO)Cc1cccs1, C10H15NOS

Vibrational wavenumbers, cm⁻¹: 9, 28, 54, 74, 119, 137, 192, 211, 246, 272, 304, 327, 380, 415, 449, 468, 485, 566, 572, 596, 695, 708, 748, 758, 772, 811, 849, 869, 871, 913, 920, 968, 974, 1004, 1060, 1077, 1088, 1095, 1112, 1146, 1162, 1193, 1217, 1240, 1270, 1289, 1320, 1348, 1371, 1384, 1405, 1420, 1427, 1456, 1472, 1476, 1490, 1497, 1509, 1518, 1535, 1575, 1695, 3004, 3011, 3039, 3047, 3083, 3094, 3102, 3132, 3143, 3147, 3166, 3206, 3222, 3256, 3782
Zero-point energy: 148.7 kcal/mol
Entropy at 298.15 K (vibrations below 60 cm^-1 counted as 60): 487.3 J/(mol K)
Rotational constants (GHz): 1.833, 0.307, 0.288

## CN(C)[C@@]1(Nc2cn[nH]c2)CC[C@@H](NO)[C@](C)(C[C@H](O)S)N1, C13H26N6O2S

Vibrational wavenumbers, cm⁻¹: 32, 43, 52, 64, 69, 92, 96, 114, 139, 157, 168, 171, 199, 203, 211, 228, 235, 249, 253, 265, 272, 302, 305, 309, 331, 358, 362, 388, 408, 435, 442, 452, 477, 498, 502, 529, 546, 561, 596, 630, 688, 692, 696, 728, 769, 786, 793, 809, 839, 861, 865, 882, 905, 914, 939, 941, 962, 977, 1006, 1018, 1025, 1033, 1038, 1061, 1073, 1075, 1088, 1109, 1121, 1136, 1156, 1158, 1175, 1181, 1189, 1203, 1229, 1241, 1245, 1251, 1265, 1292, 1309, 1319, 1322, 1337, 1342, 1356, 1360, 1371, 1378, 1382, 1401, 1408, 1415, 1420, 1433, 1464, 1467, 1483, 1484, 1493, 1495, 1504, 1505, 1513, 1519, 1523, 1527, 1531, 1537, 1628, 2703, 2967, 2998, 3038, 3039, 3043, 3048, 3059, 3065, 3069, 3076, 3102, 3108, 3109, 3119, 3128, 3142, 3152, 3242, 3274, 3468, 3524, 3539, 3690, 3839, 3841
Zero-point energy: 258.4 kcal/mol
Entropy at 298.15 K (vibrations below 60 cm^-1 counted as 60): 666.5 J/(mol K)
Rotational constants (GHz): 0.423, 0.150, 0.137

## CC(C)(CN)[C@@H]1[C@@H](F)[C@H](N)S[C@]1(O)F, C8H16F2N2OS

Vibrational wavenumbers, cm⁻¹: 44, 54, 82, 168, 198, 207, 225, 242, 266, 274, 289, 296, 312, 320, 330, 358, 371, 394, 400, 438, 448, 464, 511, 517, 582, 622, 751, 767, 799, 841, 863, 898, 927, 942, 963, 983, 997, 1032, 1037, 1057, 1092, 1114, 1129, 1144, 1165, 1181, 1216, 1217, 1249, 1255, 1273, 1308, 1347, 1357, 1383, 1398, 1406, 1417, 1439, 1443, 1493, 1507, 1510, 1517, 1532, 1542, 1653, 1669, 3011, 3034, 3036, 3039, 3069, 3081, 3097, 3102, 3106, 3135, 3151, 3172, 3508, 3510, 3592, 3600
Zero-point energy: 157.9 kcal/mol
Entropy at 298.15 K (vibrations below 60 cm^-1 counted as 60): 495.9 J/(mol K)
Rotational constants (GHz): 0.874, 0.552, 0.404

## O=C(O)[C@@H]1CCO[C@H]1C(=O)O, C6H8O5

Vibrational wavenumbers, cm⁻¹: 59, 90, 104, 165, 202, 234, 301, 316, 408, 484, 550, 579, 649, 693, 740, 750, 767, 829, 875, 924, 938, 960, 1002, 1008, 1108, 1129, 1142, 1209, 1219, 1255, 1259, 1282, 1317, 1336, 1361, 1386, 1394, 1424, 1447, 1499, 1535, 1811, 1836, 3036, 3042, 3054, 3089, 3136, 3150, 3491, 3634
Zero-point energy: 93.2 kcal/mol
Entropy at 298.15 K (vibrations below 60 cm^-1 counted as 60): 407.6 J/(mol K)
Rotational constants (GHz): 1.526, 1.069, 0.667